Calculated electron affinities of radicals (isolated molecules, 298.15 K, ±2 kJ/mol)

radical: anion | electron affinity (kJ/mol)
COC1=N[N]CC1: COC1=N[N-]CC1 | 69
CC(C)CC(=O)NC[NH]: CC(C)CC(=O)NC[NH-] | 141
CC(C)[CH]C(=O)NCN: CC(C)[CH-]C(=O)NCN | 154
[CH2]C(=O)C1CCCC(CO)O1: [CH2-]C(=O)C1CCCC(CO)O1 | 200
CC(=O)OC=C[S]: CC(=O)OC=C[S-] | 217
CC(=O)C1CCCC(C[O])O1: CC(=O)C1CCCC(C[O-])O1 | 220
[CH2]C(=O)OC=CS: [CH2-]C(=O)OC=CS | 224
COC(=O)CC(=O)OC(C)[CH]C=O: COC(=O)CC(=O)OC(C)[CH-]C=O | 232
CC(C)CC(=O)[N]CN: CC(C)CC(=O)[N-]CN | 277
COC(=O)[CH]C(=O)OC(C)CC=O: COC(=O)[CH-]C(=O)OC(C)CC=O | 280
N#Cc1ccc(C2=CC(B([O])O)C2)cc1: N#Cc1ccc(C2=CC(B([O-])O)C2)cc1 | 335